Bond strengths (calculated, isolated molecules, 298.15 K, some bonds left out, ±0.03 eV):

**O=C(OCCNC1CCCOC1)C1CCCSC1**

bond: radicals formed; bond dissociation enthalpy (eV)
C-O: O=[C]C1CCCSC1 + [O]CCNC1CCCOC1; 4.263
C-O: [O]C(=O)C1CCCSC1 + [CH2]CNC1CCCOC1; 3.874
C-C: [CH2]OC(=O)C1CCCSC1 + [CH2]NC1CCCOC1; 3.520
C-N: [CH2]COC(=O)C1CCCSC1 + [NH]C1CCCOC1; 3.609
C-N: [NH]CCOC(=O)C1CCCSC1 + [CH]1CCCOC1; 3.642
C-C: O=[C]OCCNC1CCCOC1 + [CH]1CCCSC1; 3.930
C-H: O=C(O[CH]CNC1CCCOC1)C1CCCSC1 + [H] (hydrogen atom); 4.328
C-H: O=C(OC[CH]NC1CCCOC1)C1CCCSC1 + [H] (hydrogen atom); 3.740
N-H: O=C(OCC[N]C1CCCOC1)C1CCCSC1 + [H] (hydrogen atom); 4.097
C-H: O=C(OCCN[C]1CCCOC1)C1CCCSC1 + [H] (hydrogen atom); 3.941
C-H: O=C(OCCNC1[CH]CCOC1)C1CCCSC1 + [H] (hydrogen atom); 4.322
C-H: O=C(OCCNC1C[CH]COC1)C1CCCSC1 + [H] (hydrogen atom); 4.346
C-H: O=C(OCCNC1CC[CH]OC1)C1CCCSC1 + [H] (hydrogen atom); 4.183
C-H: O=C(OCCNC1[CH]OCCC1)C1CCCSC1 + [H] (hydrogen atom); 4.188
C-H: O=C(OCCNC1CCCOC1)[C]1CCCSC1 + [H] (hydrogen atom); 3.906
C-H: O=C(OCCNC1CCCOC1)C1[CH]CCSC1 + [H] (hydrogen atom); 4.318
C-H: O=C(OCCNC1CCCOC1)C1C[CH]CSC1 + [H] (hydrogen atom); 4.219
C-H: O=C(OCCNC1CCCOC1)C1CC[CH]SC1 + [H] (hydrogen atom); 4.050
C-H: O=C(OCCNC1CCCOC1)C1[CH]SCCC1 + [H] (hydrogen atom); 4.060

**O=C(OCCO)c1cc(F)cc(NCC(F)(F)F)c1**

C-O: O=[C]c1cc(F)cc(NCC(F)(F)F)c1 + [O]CCO; 4.369
C-O: [O]C(=O)c1cc(F)cc(NCC(F)(F)F)c1 + [CH2]CO; 3.943
C-C: [CH2]OC(=O)c1cc(F)cc(NCC(F)(F)F)c1 + [CH2]O; 3.778
C-O: [CH2]COC(=O)c1cc(F)cc(NCC(F)(F)F)c1 + [OH] (hydroxyl radical); 4.148
C-C: O=[C]OCCO + Fc1c[c]cc(NCC(F)(F)F)c1; 4.675
C-F: O=C(OCCO)c1c[c]cc(NCC(F)(F)F)c1 + [F] (fluorine atom); 5.481
C-N: O=C(OCCO)c1c[c]cc(F)c1 + [NH]CC(F)(F)F; 4.417
C-N: [NH]c1cc(F)cc(C(=O)OCCO)c1 + [CH2]C(F)(F)F; 3.276
C-C: [CH2]Nc1cc(F)cc(C(=O)OCCO)c1 + F[C](F)F; 3.875
C-F: O=C(OCCO)c1cc(F)cc(NC[C](F)F)c1 + [F] (fluorine atom); 5.519
C-H: O=C(O[CH]CO)c1cc(F)cc(NCC(F)(F)F)c1 + [H] (hydrogen atom); 4.302
C-H: O=C(OC[CH]O)c1cc(F)cc(NCC(F)(F)F)c1 + [H] (hydrogen atom); 3.958
O-H: [O]CCOC(=O)c1cc(F)cc(NCC(F)(F)F)c1 + [H] (hydrogen atom); 4.630
C-H: O=C(OCCO)c1[c]c(F)cc(NCC(F)(F)F)c1 + [H] (hydrogen atom); 5.079
C-H: O=C(OCCO)c1cc(F)[c]c(NCC(F)(F)F)c1 + [H] (hydrogen atom); 4.989
N-H: O=C(OCCO)c1cc(F)cc([N]CC(F)(F)F)c1 + [H] (hydrogen atom); 3.910
C-H: O=C(OCCO)c1cc(F)cc(N[CH]C(F)(F)F)c1 + [H] (hydrogen atom); 3.945
C-H: O=C(OCCO)c1[c]c(NCC(F)(F)F)cc(F)c1 + [H] (hydrogen atom); 4.954

**O=C(OCCOc1ccncn1)c1ccc2ccncc2c1**

C-O: O=[C]c1ccc2ccncc2c1 + [O]CCOc1ccncn1; 4.410
C-O: [O]C(=O)c1ccc2ccncc2c1 + [CH2]COc1ccncn1; 3.945
C-C: [CH2]OC(=O)c1ccc2ccncc2c1 + [CH2]Oc1ccncn1; 3.863
C-O: [CH2]COC(=O)c1ccc2ccncc2c1 + [O]c1ccncn1; 3.620
C-O: [O]CCOC(=O)c1ccc2ccncc2c1 + [c]1ccncn1; 4.630
C-C: O=[C]OCCOc1ccncn1 + [c]1ccc2ccncc2c1; 4.708
C-H: O=C(O[CH]COc1ccncn1)c1ccc2ccncc2c1 + [H] (hydrogen atom); 4.254
C-H: O=C(OC[CH]Oc1ccncn1)c1ccc2ccncc2c1 + [H] (hydrogen atom); 4.270
C-H: O=C(OCCOc1[c]cncn1)c1ccc2ccncc2c1 + [H] (hydrogen atom); 5.018
C-H: O=C(OCCOc1c[c]ncn1)c1ccc2ccncc2c1 + [H] (hydrogen atom); 4.691
C-H: O=C(OCCOc1ccn[c]n1)c1ccc2ccncc2c1 + [H] (hydrogen atom); 4.712
C-H: O=C(OCCOc1ccncn1)c1[c]cc2ccncc2c1 + [H] (hydrogen atom); 4.971
C-H: O=C(OCCOc1ccncn1)c1c[c]c2ccncc2c1 + [H] (hydrogen atom); 4.893
C-H: O=C(OCCOc1ccncn1)c1ccc2[c]cncc2c1 + [H] (hydrogen atom); 4.924
C-H: O=C(OCCOc1ccncn1)c1ccc2c[c]ncc2c1 + [H] (hydrogen atom); 4.686
C-H: O=C(OCCOc1ccncn1)c1ccc2ccn[c]c2c1 + [H] (hydrogen atom); 4.631
C-H: O=C(OCCOc1ccncn1)c1[c]c2cnccc2cc1 + [H] (hydrogen atom); 4.968

**O=C(OCCl)c1cc(C(n2ccnc2[N+](=O)[O-])[N+](=O)[O-])ccn1**

C-O: O=[C]c1cc(C(n2ccnc2[N+](=O)[O-])[N+](=O)[O-])ccn1 + [O]CCl; 4.213
C-O: [O]C(=O)c1cc(C(n2ccnc2[N+](=O)[O-])[N+](=O)[O-])ccn1 + [CH2]Cl; 3.771
C-Cl: [CH2]OC(=O)c1cc(C(n2ccnc2[N+](=O)[O-])[N+](=O)[O-])ccn1 + [Cl] (chlorine atom); 3.539
C-C: O=[C]OCCl + O=[N+]([O-])c1nccn1C(c1c[c]ncc1)[N+](=O)[O-]; 4.356
C-C: O=C(OCCl)c1c[c]ccn1 + O=[N+]([O-])[CH]n1ccnc1[N+](=O)[O-]; 4.170
C-N: O=C(OCCl)c1cc([CH][N+](=O)[O-])ccn1 + O=[N+]([O-])C1=NC=C[N]1; 2.994
C-H: O=C(O[CH]Cl)c1cc(C(n2ccnc2[N+](=O)[O-])[N+](=O)[O-])ccn1 + [H] (hydrogen atom); 4.269
C-H: O=C(OCCl)c1[c]c(C(n2ccnc2[N+](=O)[O-])[N+](=O)[O-])ccn1 + [H] (hydrogen atom); 5.027
C-H: O=C(OCCl)c1cc([C](n2ccnc2[N+](=O)[O-])[N+](=O)[O-])ccn1 + [H] (hydrogen atom); 3.895
C-H: O=C(OCCl)c1cc(C(n2[c]cnc2[N+](=O)[O-])[N+](=O)[O-])ccn1 + [H] (hydrogen atom); 5.185
C-H: O=C(OCCl)c1cc(C(n2c[c]nc2[N+](=O)[O-])[N+](=O)[O-])ccn1 + [H] (hydrogen atom); 5.147
C-H: O=C(OCCl)c1cc(C(n2ccnc2[N+](=O)[O-])[N+](=O)[O-])[c]cn1 + [H] (hydrogen atom); 4.980
C-H: O=C(OCCl)c1cc(C(n2ccnc2[N+](=O)[O-])[N+](=O)[O-])c[c]n1 + [H] (hydrogen atom); 4.714

**O=C(OCNO)c1cccc(CC(=O)c2ncn[nH]2)c1**

C-O: O=[C]c1cccc(CC(=O)c2ncn[nH]2)c1 + [O]CNO; 4.386
C-O: [O]C(=O)c1cccc(CC(=O)c2ncn[nH]2)c1 + [CH2]NO; 3.843
C-N: [CH2]OC(=O)c1cccc(CC(=O)c2ncn[nH]2)c1 + [NH]O; 3.187
N-O: [NH]COC(=O)c1cccc(CC(=O)c2ncn[nH]2)c1 + [OH] (hydroxyl radical); 2.835
C-C: O=[C]OCNO + O=C(Cc1c[c]ccc1)c1ncn[nH]1; 4.668
C-C: O=C(OCNO)c1c[c]ccc1 + [CH2]C(=O)c1ncn[nH]1; 4.173
C-C: [CH2]c1cccc(C(=O)OCNO)c1 + O=[C]c1ncn[nH]1; 3.391
C-C: O=[C]Cc1cccc(C(=O)OCNO)c1 + [c]1ncn[nH]1; 4.621
C-H: O=C(O[CH]NO)c1cccc(CC(=O)c2ncn[nH]2)c1 + [H] (hydrogen atom); 4.308
N-H: O=C(OC[N]O)c1cccc(CC(=O)c2ncn[nH]2)c1 + [H] (hydrogen atom); 3.734
O-H: [O]NCOC(=O)c1cccc(CC(=O)c2ncn[nH]2)c1 + [H] (hydrogen atom); 3.367
C-H: O=C(OCNO)c1[c]ccc(CC(=O)c2ncn[nH]2)c1 + [H] (hydrogen atom); 4.952
C-H: O=C(OCNO)c1c[c]cc(CC(=O)c2ncn[nH]2)c1 + [H] (hydrogen atom); 4.900
C-H: O=C(OCNO)c1cc[c]c(CC(=O)c2ncn[nH]2)c1 + [H] (hydrogen atom); 4.913
C-H: O=C(OCNO)c1cccc([CH]C(=O)c2ncn[nH]2)c1 + [H] (hydrogen atom); 3.673
C-H: O=C(OCNO)c1cccc(CC(=O)c2n[c]n[nH]2)c1 + [H] (hydrogen atom); 5.169
N-H: O=C(Cc1cccc(C(=O)OCNO)c1)C1=NC=N[N]1 + [H] (hydrogen atom); 4.919
C-H: O=C(OCNO)c1[c]c(CC(=O)c2ncn[nH]2)ccc1 + [H] (hydrogen atom); 4.958

**O=C(OCO)C1CCNCC1N(C(=O)CC(F)F)C(F)(F)F**

C-O: O=[C]C1CCNCC1N(C(=O)CC(F)F)C(F)(F)F + [O]CO; 4.235
C-O: [O]C(=O)C1CCNCC1N(C(=O)CC(F)F)C(F)(F)F + [CH2]O; 3.968
C-O: [CH2]OC(=O)C1CCNCC1N(C(=O)CC(F)F)C(F)(F)F + [OH] (hydroxyl radical); 4.257
C-C: O=[C]OCO + O=C(CC(F)F)N(C1[CH]CCNC1)C(F)(F)F; 3.938
C-N: O=C(OCO)C1[CH]CNCC1 + O=C(CC(F)F)[N]C(F)(F)F; 4.066
C-N: O=C(OCO)C1CCNCC1[N]C(F)(F)F + O=[C]CC(F)F; 3.728
C-C: O=[C]N(C1CNCCC1C(=O)OCO)C(F)(F)F + [CH2]C(F)F; 3.565
C-C: [CH2]C(=O)N(C1CNCCC1C(=O)OCO)C(F)(F)F + F[CH]F; 3.834
C-F: O=C(OCO)C1CCNCC1N(C(=O)C[CH]F)C(F)(F)F + [F] (fluorine atom); 5.271
C-N: O=C(CC(F)F)[N]C1CNCCC1C(=O)OCO + F[C](F)F; 4.039
C-F: O=C(OCO)C1CCNCC1N([C](F)F)C(=O)CC(F)F + [F] (fluorine atom); 5.102
C-H: O=C(O[CH]O)C1CCNCC1N(C(=O)CC(F)F)C(F)(F)F + [H] (hydrogen atom); 4.193
O-H: [O]COC(=O)C1CCNCC1N(C(=O)CC(F)F)C(F)(F)F + [H] (hydrogen atom); 4.550
C-H: O=C(OCO)C1[CH]CNCC1N(C(=O)CC(F)F)C(F)(F)F + [H] (hydrogen atom); 4.272
C-H: O=C(OCO)C1C[CH]NCC1N(C(=O)CC(F)F)C(F)(F)F + [H] (hydrogen atom); 4.025
N-H: O=C(OCO)C1CC[N]CC1N(C(=O)CC(F)F)C(F)(F)F + [H] (hydrogen atom); 4.194
C-H: O=C(OCO)C1CCN[CH]C1N(C(=O)CC(F)F)C(F)(F)F + [H] (hydrogen atom); 4.002
C-H: O=C(OCO)C1CCNC[C]1N(C(=O)CC(F)F)C(F)(F)F + [H] (hydrogen atom); 4.139
C-H: O=C(OCO)C1CCNCC1N(C(=O)[CH]C(F)F)C(F)(F)F + [H] (hydrogen atom); 4.146
C-H: O=C(OCO)C1CCNCC1N(C(=O)C[C](F)F)C(F)(F)F + [H] (hydrogen atom); 4.485